Bonds broken and formed (computed, isolated molecules, 298.15 K, bond dissociation enthalpies in kJ/mol, ±2 kJ/mol)

CSC(C)(C)CC1CC1 + Br (hydrogen bromide) -> CSC(C)(C)CBr + C1CC1 (cyclopropane)
Broken: C-C in CSC(C)(C)CC1CC1 406.2, Br-H in Br (hydrogen bromide) 364.7
Formed: C-Br in CSC(C)(C)CBr 294.8, C-H in C1CC1 (cyclopropane) 454.7
ΔH = 770.9 - 749.5 = 21.4 kJ/mol

CSC(C)(C)CCO + O (water) -> CSC(C)(C)CO + CO (methanol)
Broken: C-C in CSC(C)(C)CCO 354.6, O-H in O (water) 496.4
Formed: C-O in CSC(C)(C)CO 398.6, C-H in CO (methanol) 401.6
ΔH = 851.0 - 800.2 = 50.8 kJ/mol

CSC(C)(C)CCl + [H][H] (hydrogen) -> C (methane) + CC(C)(S)CCl
Broken: C-S in CSC(C)(C)CCl 308.3, H-H in [H][H] (hydrogen) 435.4
Formed: C-H in C (methane) 438.0, S-H in CC(C)(S)CCl 368.5
ΔH = 743.7 - 806.5 = -62.8 kJ/mol

CSC(C)(C)CS + C (methane) -> CS (methanethiol) + CSC(C)(C)C
Broken: S-C in CSC(C)(C)CS 310.3, C-H in C (methane) 438.0
Formed: S-C in CS (methanethiol) 311.1, C-H in CSC(C)(C)C 420.3
ΔH = 748.3 - 731.4 = 16.9 kJ/mol

CSCC(C)(C)Br + CCl (chloromethane) -> CC (ethane) + CSCC(C)(Cl)Br
Broken: C-C in CSCC(C)(C)Br 363.8, C-Cl in CCl (chloromethane) 349.7
Formed: C-C in CC (ethane) 376.5, C-Cl in CSCC(C)(Cl)Br 327.0
ΔH = 713.5 - 703.5 = 10.0 kJ/mol